**Proton affinities, calculated (gas phase, 298.15 K, machine-learned potential, ±1.9 kJ/mol)**

C[Si](C)(C)CCOO:

| ion formed | atom | proton affinity (kJ/mol) |
| --- | --- | --- |
| C[Si](C)(C)CC[OH+]O | O | 785 |

C=CC1=NNCC1:

| ion formed | atom | proton affinity (kJ/mol) |
| --- | --- | --- |
| C=CC1=[NH+]NCC1 | N | 913 |
| C=CC1=N[NH2+]CC1 | N | 908 |